**Bonds broken and formed (computed, isolated molecules, 298.15 K, bond dissociation enthalpies in kcal/mol, machine-learned potential, ±0.6 kcal/mol)**

NCCNC(=O)OCC(F)(F)F + water, O → O=C(O)OCC(F)(F)F + NCCN
Broken: C-N in NCCNC(=O)OCC(F)(F)F 104.6, O-H in water, O 118.6
Formed: C-O in O=C(O)OCC(F)(F)F 112.5, N-H in NCCN 99.4
ΔH = 223.2 - 211.9 = 11.3 kcal/mol

NCCNC(=O)OCC(N)=O + hydrogen chloride, Cl → NC(=O)Cl + COC(=O)NCCN
Broken: C-C in NCCNC(=O)OCC(N)=O 86.3, Cl-H in hydrogen chloride, Cl 103.0
Formed: C-Cl in NC(=O)Cl 84.4, C-H in COC(=O)NCCN 98.8
ΔH = 189.3 - 183.2 = 6.1 kcal/mol